## Geometry (calculated, isolated molecules, Å, at the energy minimum)

21
C6H11O3P
H -0.680 2.336 0.451
O -0.282 1.176 1.254
H -2.017 -0.309 -1.149
C -0.617 -1.168 1.062
H -2.328 3.062 -2.188
H -1.395 -1.818 0.662
H 1.165 -0.262 -1.231
H 3.195 -1.033 1.106
C 1.220 -1.347 -1.137
H 2.125 -0.916 2.504
C -1.682 1.786 -0.998
P 1.023 -1.927 0.595
H -0.660 -1.199 2.151
O -2.365 2.103 -2.092
H 1.979 0.266 1.192
H 2.194 -1.683 -1.490
C -1.556 0.483 -0.587
C -0.810 0.238 0.602
C 2.185 -0.778 1.425
H 0.460 -1.798 -1.773
O -1.154 2.789 -0.358
SMILES: CP(C)CC(=O)C=C(O)O

24
C7H10F3O3P
C 0.119 0.262 1.924
C -1.131 0.420 -2.995
H 1.712 -0.544 0.770
F -1.585 -0.754 3.939
H -1.717 -0.245 -3.629
O -0.427 1.775 -0.246
H -1.628 0.537 -2.033
C 0.181 -1.768 -1.840
H 1.368 1.840 -2.055
H -0.907 1.540 1.107
C -0.321 -0.426 4.140
O 0.425 -0.514 2.994
H -0.466 -1.559 -0.988
H -0.313 -2.492 -2.488
C 0.539 0.976 -0.311
C 0.886 0.144 0.800
F -0.273 0.780 4.677
C 1.310 0.861 -1.580
H -1.081 1.393 -3.483
H 2.320 0.498 -1.391
O -0.884 1.066 2.038
P 0.555 -0.281 -2.851
F 0.210 -1.287 4.986
H 1.106 -2.220 -1.483
SMILES: CP(C)CC(=O)/C=C(\O)OC(F)(F)F

26
C7H13O4PS
H 1.343 2.059 1.795
O -2.875 -0.206 1.476
H 1.272 -0.755 2.644
H -3.332 0.612 -1.891
O -0.668 -1.538 -1.111
C -0.882 0.916 0.968
S -1.946 -0.957 -0.853
C 2.817 -0.335 -0.767
C -2.412 0.107 -2.172
H 0.849 -1.365 1.024
H -3.372 -0.949 1.088
C 1.668 -1.071 1.679
H 3.299 0.421 -1.385
C -1.865 0.066 0.639
C 1.522 1.673 0.792
H 1.839 -0.571 -1.186
H 3.438 -1.231 -0.781
O 0.161 1.312 -1.117
H 2.304 -1.939 1.852
P 2.727 0.252 0.966
H -0.918 1.326 1.970
H -1.598 0.800 -2.353
O -3.076 -1.810 -0.564
H -2.585 -0.553 -3.020
H 2.043 2.429 0.205
C 0.249 1.307 0.100
SMILES: CP(C)CC(=O)/C=C(/O)S(C)(=O)=O

30
C12H14FO2P
H 1.053 -2.307 -0.702
C 0.361 -1.540 -0.381
H 2.249 0.866 3.522
O -0.588 -1.831 -2.465
C -2.918 -0.397 -1.468
H 1.289 -1.746 2.849
H 2.440 0.337 -0.359
C 0.460 -1.076 1.011
C 2.471 0.965 2.460
C -3.516 1.866 -1.042
C -2.207 2.193 -0.731
H 1.564 1.277 1.943
H 1.879 -2.649 1.442
O -0.291 -0.256 1.516
F -4.450 2.827 -0.988
H -0.220 1.424 -0.531
H -3.197 -1.407 -1.737
C 1.595 -1.662 1.807
H -4.931 0.378 -1.633
H 3.521 -1.057 -0.548
H 4.177 0.497 -0.041
H -1.958 3.206 -0.454
C -1.590 -0.105 -1.149
H -1.180 -1.370 -3.066
C -1.245 1.196 -0.781
C -0.568 -1.161 -1.281
H 3.241 1.728 2.344
P 3.140 -0.618 1.822
C -3.897 0.589 -1.407
C 3.317 -0.167 0.048
SMILES: CP(C)CC(=O)/C=C(/O)c1ccc(F)cc1

27
C10H13O3P
C -0.001 0.391 1.255
H 3.112 -0.799 0.873
O -2.306 2.809 -0.282
O 1.434 0.342 -0.642
H -2.598 2.070 1.496
C 2.091 -0.989 1.202
C -0.547 2.185 -1.516
P 1.763 -2.785 0.831
H -0.351 -3.929 0.902
H 1.443 -3.756 -1.345
H -1.123 3.500 -3.242
C 1.176 -0.020 0.501
H -0.247 -2.752 2.206
H -3.203 4.135 -1.585
C -1.322 3.128 -2.253
H 0.356 1.686 -1.807
H 1.072 -2.016 -1.413
C -0.043 -2.913 1.148
C -0.991 1.250 0.903
C -2.368 3.471 -1.464
C -1.180 2.018 -0.318
C 1.746 -2.766 -1.002
H 2.045 -0.879 2.286
H -0.116 -0.030 2.245
H -0.636 -2.213 0.560
H 2.751 -2.572 -1.373
O -1.960 1.434 1.834
SMILES: CP(C)CC(=O)/C=C(/O)c1ccco1

27
C10H13O3P
H 0.087 0.329 -2.064
C -3.054 -0.614 2.282
C 0.312 0.144 0.739
H 0.132 -2.183 0.759
C -0.735 -0.604 1.196
H -3.458 2.642 2.527
H 0.554 2.036 -1.936
H -3.232 -1.672 2.350
P 2.544 0.648 -2.162
C 0.780 1.089 -2.425
C -3.229 1.600 2.401
H 3.545 -0.154 -0.130
H 2.603 1.321 0.162
C 2.519 -1.072 -2.794
C 1.480 -0.505 0.197
O -2.030 1.324 1.832
H -4.869 0.389 3.154
C -1.936 -0.032 1.765
O 1.559 -1.746 0.121
O -0.745 -1.929 1.162
H 0.260 1.218 0.803
C -3.899 0.457 2.698
H 3.483 -1.543 -2.608
C 2.595 0.344 -0.321
H 1.739 -1.679 -2.337
H 0.629 1.223 -3.496
H 2.365 -1.031 -3.873
SMILES: CP(C)CC(=O)/C=C(\O)c1ccco1